Bond lengths and angles (computed, gas phase, atoms numbered as in the SMILES, hydrogens last)

C#CCc1ccc(CC(=O)O)[nH]1:

bond	length (Å)
C1#C2	1.205
C2-C3	1.463
C3-C4	1.499
C4:C5	1.373
C5:C6	1.424
C6:C7	1.374
C7-C8	1.492
C8-C9	1.506
C9=O10	1.206
C9-O11	1.344
C7:N12	1.370
N12:C4	1.368

angle	value (degrees)
C1-C2-C3	177.1
C2-C3-C4	112.3
C3-C4-C5	130.8
C3-C4-N12	121.4
C5-C4-N12	107.8
C4-C5-C6	107.3
C5-C6-C7	107.3
C6-C7-C8	129.7
C6-C7-N12	107.7
C8-C7-N12	122.5
C7-C8-C9	113.9
C8-C9-O10	125.4
C8-C9-O11	112.1
O10-C9-O11	122.4

C#CCc1ccc(N)[nH]1:

bond	length (Å)
C1#C2	1.205
C2-C3	1.464
C3-C4	1.497
C4:C5	1.372
C5:C6	1.425
C6:C7	1.373
C7-N8	1.412
C7:N9	1.370
N9:C4	1.369

angle	value (degrees)
C1-C2-C3	177.5
C2-C3-C4	112.6
C3-C4-C5	130.8
C3-C4-N9	121.6
C5-C4-N9	107.5
C4-C5-C6	107.5
C5-C6-C7	107.2
C6-C7-N8	133.7
C6-C7-N9	107.7
N8-C7-N9	118.5
C7-N9-C4	110.1

C#CCc1ccc(NC(C)=O)[nH]1:

bond	length (Å)
C1#C2	1.205
C2-C3	1.464
C3-C4	1.497
C4:C5	1.372
C5:C6	1.425
C6:C7	1.373
C7-N8	1.398
N8-C9	1.361
C9-C10	1.507
C9=O11	1.222
C7:N12	1.361
N12:C4	1.372

angle	value (degrees)
C1-C2-C3	177.7
C2-C3-C4	112.7
C3-C4-C5	130.7
C3-C4-N12	121.4
C5-C4-N12	107.8
C4-C5-C6	107.8
C5-C6-C7	106.1
C6-C7-N8	129.0
C6-C7-N12	109.2
N8-C7-N12	121.8
C7-N8-C9	125.8
N8-C9-C10	115.3
N8-C9-O11	122.8
C10-C9-O11	121.9

C#CCc1ccc(Oc2ccccc2)[nH]1:

bond	length (Å)
C1#C2	1.205
C2-C3	1.464
C3-C4	1.498
C4:C5	1.372
C5:C6	1.427
C6:C7	1.367
C7-O8	1.360
O8-C9	1.382
C9:C10	1.390
C10:C11	1.387
C11:C12	1.393
C12:C13	1.388
C13:C14	1.393
C7:N15	1.367
N15:C4	1.372
C14:C9	1.388

angle	value (degrees)
C1-C2-C3	177.5
C2-C3-C4	112.5
C3-C4-C5	130.8
C3-C4-N15	121.5
C5-C4-N15	107.6
C4-C5-C6	107.9
C5-C6-C7	106.3
C6-C7-O8	131.0
C6-C7-N15	109.1
O8-C7-N15	119.9
C7-O8-C9	116.9
O8-C9-C10	115.7
O8-C9-C14	123.2
C10-C9-C14	121.1

C#Cc1ccc(-c2ccc(C)cc2)[nH]1:

bond	length (Å)
C1#C2	1.208
C2-C3	1.414
C3:C4	1.381
C4:C5	1.413
C5:C6	1.383
C6-C7	1.460
C7:C8	1.397
C8:C9	1.389
C9:C10	1.393
C10-C11	1.502
C10:C12	1.396
C12:C13	1.387
C6:N14	1.368
N14:C3	1.374
C13:C7	1.398

angle	value (degrees)
C1-C2-C3	179.6
C2-C3-C4	131.0
C2-C3-N14	121.6
C4-C3-N14	107.4
C3-C4-C5	107.4
C4-C5-C6	107.9
C5-C6-C7	130.8
C5-C6-N14	107.1
C7-C6-N14	122.0
C6-C7-C8	121.5
C6-C7-C13	120.3
C8-C7-C13	118.1
C7-C8-C9	120.8
C8-C9-C10	121.1

C#Cc1ccc(-c2ccc(F)cc2)[nH]1:

bond	length (Å)
C1#C2	1.208
C2-C3	1.415
C3:C4	1.381
C4:C5	1.413
C5:C6	1.383
C6-C7	1.460
C7:C8	1.398
C8:C9	1.388
C9:C10	1.384
C10-F11	1.343
C10:C12	1.382
C12:C13	1.389
C6:N14	1.368
N14:C3	1.374
C13:C7	1.398

angle	value (degrees)
C1-C2-C3	179.3
C2-C3-C4	131.1
C2-C3-N14	121.5
C4-C3-N14	107.4
C3-C4-C5	107.4
C4-C5-C6	107.8
C5-C6-C7	130.8
C5-C6-N14	107.2
C7-C6-N14	122.0
C6-C7-C8	120.2
C6-C7-C13	121.3
C8-C7-C13	118.5
C7-C8-C9	121.0
C8-C9-C10	118.6